**Proton affinities (calculated, isolated molecules, 298.15 K, ±2 kJ/mol)**

NC(S)C(=O)OCc1ccccc1

ion formed: atom | proton affinity (kJ/mol)
[NH3+]C(S)C(=O)OCc1ccccc1: N | 904
NC(S)C(=[OH+])OCc1ccccc1: O | 870

NC(=O)CC(=O)OO

NC(=[OH+])CC(=O)OO: O | 860

CSN1CC(c2ccccc2)CC1=O

CSN1CC(c2ccccc2)CC1=[OH+]: O | 913
C[SH+]N1CC(c2ccccc2)CC1=O: S | 844

Oc1cc(S)ccc1F

[OH2+]c1cc(S)ccc1F: O | 717

COC(=O)c1cnccc1C(C)(C)C

COC(=O)c1c[nH+]ccc1C(C)(C)C: N | 945
COC(=[OH+])c1cnccc1C(C)(C)C: O | 837

C#Cc1cc(Cl)on1

C#Cc1cc(Cl)o[nH+]1: N | 839